Computed conformers (isolated molecules, atoms numbered as in the SMILES, hydrogens last, ±0.1 kcal/mol)

C/N=N/CCN

conformer: shape, relative energy (kcal/mol)
1: N2-N3-C4-C5 -129°; N3-C4-C5-N6 -65°; C4-C5-N6-H14 60°, 0.00
2: N2-N3-C4-C5 -112°; N3-C4-C5-N6 -177°; C4-C5-N6-H14 -59°, 0.81
3: N2-N3-C4-C5 -117°; N3-C4-C5-N6 -177°; C4-C5-N6-H14 -68°, 0.87
4: N2-N3-C4-C5 118°; N3-C4-C5-N6 175°; C4-C5-N6-H14 172°, 1.13

C/N=N/CF

1: N2-N3-C4-F5 -153°, 0.00
2: N2-N3-C4-F5 -180°, 1.63

C/N=N/CN(C)C

1: N2-N3-C4-N5 -134°; N3-C4-N5-C6 -64°, 0.00
2: N2-N3-C4-N5 -172°; N3-C4-N5-C6 63°, 0.51
3: N2-N3-C4-N5 -139°; N3-C4-N5-C6 169°, 1.18

C/N=N/CNC(C)=O

1: N2-N3-C4-N5 -11°; N3-C4-N5-C6 -127°; C4-N5-C6-C7 172°, 0.00
2: N2-N3-C4-N5 155°; N3-C4-N5-C6 -168°; C4-N5-C6-C7 179°, 1.97
3: N2-N3-C4-N5 146°; N3-C4-N5-C6 176°; C4-N5-C6-C7 -176°, 1.99
4: N2-N3-C4-N5 -127°; N3-C4-N5-C6 80°; C4-N5-C6-C7 15°, 2.09

C/N=N/COC

1: N2-N3-C4-O5 140°; N3-C4-O5-C6 72°, 0.00
2: N2-N3-C4-O5 161°; N3-C4-O5-C6 -69°, 0.17
3: N2-N3-C4-O5 -138°; N3-C4-O5-C6 70°, 0.19
4: N2-N3-C4-O5 140°; N3-C4-O5-C6 177°, 1.89

C/N=N/C[S@@](C)=O

1: N2-N3-C4-S5 107°; N3-C4-S5-C6 63°, 0.00
2: N2-N3-C4-S5 -120°; N3-C4-S5-C6 68°, 0.35
3: N2-N3-C4-S5 117°; N3-C4-S5-C6 179°, 0.58
4: N2-N3-C4-S5 117°; N3-C4-S5-C6 -50°, 1.17
5: N2-N3-C4-S5 -120°; N3-C4-S5-C6 171°, 1.49